**Computed reaction enthalpies from bond strengths (isolated molecules, 298.15 K, bond dissociation enthalpies in kcal/mol, ±0.5 kcal/mol)**

C=CCOC(C=C)C=C + methane, C -> C=CCOC(C)C=C + ethylene, C=C
Broken: C-C in C=CCOC(C=C)C=C 82.0, C-H in methane, C 104.7
Formed: C-C in C=CCOC(C)C=C 72.6, C-H in ethylene, C=C 110.5
ΔH = 186.7 - 183.1 = 3.6 kcal/mol

C=CCOC(C=C)C=O + methane, C -> C=CC(C=O)OC + propene, C=CC
Broken: O-C in C=CCOC(C=C)C=O 70.8, C-H in methane, C 104.7
Formed: O-C in C=CC(C=O)OC 83.9, C-H in propene, C=CC 87.4
ΔH = 175.5 - 171.3 = 4.2 kcal/mol